Electron affinities of radicals, computed (isolated molecules, 298.15 K, from a machine-learned potential, ±0.5 kcal/mol)

| radical | anion | electron affinity (kcal/mol) |
| --- | --- | --- |
| [CH2]S(=O)(=O)c1cccc(CO)c1 | [CH2-]S(=O)(=O)c1cccc(CO)c1 | 57.1 |
| CS(=O)(=O)c1cccc(C[O])c1 | CS(=O)(=O)c1cccc(C[O-])c1 | 59.5 |
| C1=CN=C(c2ccccc2)[N]1 | c1ccc(-c2ncc[n-]2)cc1 | 60.9 |
| CN(C)COC(=O)[CH]C=O | CN(C)COC(=O)[CH-]C=O | 66.4 |